Geometry and vibrations, computed (isolated molecules, Å, at the energy minimum)

C#C[C@H]1C(=O)NC(=O)[C@H]1C(C)(C)C, C10H13NO2:

26
C#C[C@H]1C(=O)NC(=O)[C@H]1C(C)(C)C
H 0.05 0.67 -2.90
C 0.25 0.54 0.54
H -1.31 0.52 -1.79
C 0.92 -0.24 1.66
O -2.03 0.60 3.30
H -1.69 1.54 0.78
H 0.32 -0.54 3.66
C -1.18 0.36 2.49
C 0.64 0.14 -0.90
C -2.89 -1.31 0.06
H -0.26 1.94 -1.71
H 2.77 0.16 -0.45
C -1.24 0.57 0.97
C 2.08 0.62 -1.15
N 0.05 -0.21 2.75
H 1.29 -1.89 -0.48
C -0.28 0.86 -1.88
H 0.61 1.56 0.69
C 0.59 -1.37 -1.13
C -2.12 -0.47 0.43
H 2.14 1.71 -1.04
H 0.87 -1.58 -2.16
O 2.01 -0.74 1.69
H -0.41 -1.77 -0.96
H -3.56 -2.06 -0.29
H 2.38 0.37 -2.16

Frequencies (harmonic, cm-1): 48, 96, 134, 135, 156, 176, 217, 240, 265, 279, 313, 319, 352, 385, 398, 418, 439, 518, 557, 613, 647, 656, 662, 671, 739, 745, 802, 838, 918, 940, 952, 958, 968, 1011, 1052, 1066, 1120, 1182, 1212, 1239, 1252, 1288, 1304, 1332, 1354, 1364, 1378, 1402, 1405, 1433, 1488, 1498, 1502, 1515, 1518, 1534, 1804, 1847, 2176, 3007, 3026, 3029, 3044, 3096, 3097, 3102, 3116, 3122, 3138, 3147, 3461, 3622
Zero-point energy: 5.817 eV
Entropy at 298.15 K (vibrations below 60 cm^-1 counted as 60): 463.7 J/(mol K)
Rotational constants (GHz): 1.123, 0.738, 0.552

O=C(O)CCCOP(=O)(O)O, C4H9O6P:

20
O=C(O)CCCOP(=O)(O)O
O -0.91 2.49 -0.24
O 1.64 1.52 -0.69
H -1.62 -1.87 0.25
H 1.63 -0.27 1.12
H 0.05 2.39 -0.36
H 1.70 0.58 -2.74
O -3.04 1.47 0.34
O 1.72 -0.18 -2.14
H 0.44 -2.06 -1.05
O -1.16 1.26 2.04
C 1.65 0.33 -0.90
P -1.49 1.32 0.62
O -1.05 0.05 -0.20
H -0.77 -1.01 1.55
H 0.74 -2.65 0.58
C 0.52 -1.76 -0.01
C -0.80 -1.20 0.48
H -3.51 1.61 1.16
H 2.62 -1.27 0.05
C 1.66 -0.75 0.15

Frequencies (harmonic, cm-1): 15, 40, 72, 125, 162, 180, 217, 258, 283, 350, 370, 407, 440, 472, 495, 531, 567, 583, 612, 716, 778, 844, 889, 919, 929, 985, 998, 1043, 1058, 1106, 1116, 1153, 1208, 1244, 1260, 1312, 1323, 1350, 1395, 1411, 1434, 1479, 1492, 1524, 1790, 3059, 3064, 3068, 3110, 3125, 3133, 3639, 3770, 3862
Zero-point energy: 4.139 eV
Entropy at 298.15 K (vibrations below 60 cm^-1 counted as 60): 449.4 J/(mol K)
Rotational constants (GHz): 1.607, 0.723, 0.607

O=C(O[C@H]1CN[C@@H]2CCCCO[C@H]2C1)c1ncsn1, C12H17N3O3S:

36
O=C(O[C@H]1CN[C@@H]2CCCCO[C@H]2C1)c1ncsn1
C -0.06 -0.44 0.64
O 1.12 1.06 2.13
C -0.48 0.06 -3.19
C -2.32 -1.66 -2.91
H 4.27 1.30 5.71
H 0.92 1.90 -2.17
N 0.79 1.20 5.66
H 0.27 0.41 -3.90
C 0.16 0.04 -1.81
H 1.08 -0.57 -1.85
H -2.95 -2.31 -3.51
N 2.69 1.19 4.32
C 0.34 0.99 0.92
S 2.02 1.29 6.74
H -1.33 -1.13 -4.73
C -2.02 -2.39 -1.60
N 0.45 1.42 -1.42
C -1.07 -1.25 -3.68
H -2.86 -2.30 -0.91
C 0.42 1.08 3.27
O -0.82 -1.98 -0.97
C 1.22 1.52 -0.19
H -2.92 -0.76 -2.71
C 1.33 1.16 4.46
H -0.74 -0.82 1.41
O -0.78 1.04 3.35
H 2.15 0.94 -0.21
C -0.71 -0.59 -0.73
H -0.54 1.62 1.04
H -1.69 -0.11 -0.73
C 3.21 1.26 5.52
H -0.32 -2.05 -3.63
H -1.27 0.82 -3.18
H -1.87 -3.45 -1.80
H 1.47 2.56 -0.00
H 0.84 -1.06 0.66

Frequencies (harmonic, cm-1): 18, 28, 42, 59, 98, 117, 148, 168, 185, 219, 247, 274, 288, 318, 331, 376, 394, 409, 447, 463, 494, 509, 515, 527, 589, 634, 654, 668, 770, 796, 807, 810, 816, 854, 856, 876, 880, 901, 924, 947, 965, 978, 993, 1011, 1040, 1048, 1074, 1101, 1118, 1135, 1159, 1165, 1182, 1186, 1206, 1211, 1231, 1260, 1276, 1286, 1290, 1305, 1312, 1316, 1333, 1347, 1349, 1372, 1375, 1389, 1399, 1403, 1411, 1417, 1422, 1434, 1489, 1493, 1495, 1500, 1501, 1505, 1516, 1516, 1797, 2931, 2965, 3002, 3009, 3016, 3036, 3038, 3044, 3060, 3073, 3085, 3092, 3099, 3103, 3117, 3233, 3538
Zero-point energy: 8.072 eV
Entropy at 298.15 K (vibrations below 60 cm^-1 counted as 60): 546.5 J/(mol K)
Rotational constants (GHz): 1.095, 0.127, 0.120

O=C(O[C@H]1CN[C@@H]2CCCCO[C@@H]2C1)c1ncsn1, C12H17N3O3S:

36
O=C(O[C@H]1CN[C@@H]2CCCCO[C@@H]2C1)c1ncsn1
H -0.66 2.96 -2.29
H -3.36 -1.10 -1.93
H -2.20 -1.13 0.26
C -1.84 -0.52 -0.57
H 6.40 -1.28 4.31
N -0.89 -1.35 -1.31
H -1.23 3.36 -0.67
H 1.51 -0.07 -0.49
O 1.86 -1.28 1.15
S 4.60 -2.95 3.99
O 3.14 0.58 1.15
H -3.86 0.14 -0.79
C 3.76 -1.27 2.50
H -1.85 1.33 0.58
C 5.48 -1.50 3.79
C -1.23 2.59 -1.45
C 2.90 -0.54 1.52
N 4.91 -0.68 2.95
H -0.51 -0.79 -2.07
H -3.35 2.39 -1.04
C -0.03 0.24 0.97
H 0.90 -2.39 -1.06
C -2.84 0.91 -2.50
C 0.20 -1.80 -0.46
C 0.94 -0.66 0.22
C -2.67 2.30 -1.88
C -1.14 0.71 0.03
H -0.21 -2.46 0.31
H -1.99 0.68 -3.15
H -0.47 -0.32 1.80
N 3.44 -2.47 2.94
H 0.50 1.10 1.38
C -3.04 -0.18 -1.45
H -2.96 3.07 -2.59
O -0.52 1.45 -1.01
H -3.72 0.91 -3.15

Frequencies (harmonic, cm-1): 15, 32, 41, 58, 96, 121, 127, 176, 190, 222, 236, 291, 298, 319, 335, 360, 365, 411, 436, 462, 510, 514, 536, 591, 647, 663, 680, 698, 787, 800, 810, 814, 821, 851, 855, 858, 878, 887, 894, 929, 954, 960, 983, 989, 1028, 1035, 1051, 1071, 1117, 1132, 1139, 1155, 1159, 1174, 1201, 1210, 1228, 1257, 1277, 1283, 1288, 1314, 1322, 1338, 1349, 1359, 1361, 1373, 1378, 1390, 1395, 1399, 1405, 1410, 1420, 1438, 1480, 1485, 1490, 1493, 1500, 1501, 1510, 1515, 1797, 3004, 3009, 3012, 3028, 3034, 3037, 3038, 3044, 3071, 3082, 3086, 3093, 3099, 3106, 3115, 3233, 3502
Zero-point energy: 8.079 eV
Entropy at 298.15 K (vibrations below 60 cm^-1 counted as 60): 545.3 J/(mol K)
Rotational constants (GHz): 1.161, 0.134, 0.125

CO/C(CC=O)=N/CB(O)O, C5H10BNO4:

21
CO/C(CC=O)=N/CB(O)O
H 1.43 -0.07 -1.24
C -0.20 0.28 0.98
O -1.22 -1.37 -2.49
H 2.77 2.00 1.66
H -0.25 -0.51 -4.54
B -0.25 -0.43 -2.61
H 0.34 1.93 2.23
C 2.12 1.14 1.41
O -0.81 -0.16 2.09
O 2.59 0.04 1.25
H -0.96 -2.16 1.57
H -2.40 -1.18 1.24
C -1.59 -1.34 1.94
H -1.97 -1.57 2.93
H 0.56 2.24 0.51
C 0.37 0.21 -1.31
H -1.39 -1.50 -1.55
H 0.35 1.30 -1.38
O 0.20 -0.04 -3.83
C 0.66 1.48 1.29
N -0.35 -0.29 -0.14

Frequencies (harmonic, cm-1): 14, 43, 61, 92, 114, 125, 201, 208, 243, 268, 290, 391, 438, 455, 499, 541, 592, 602, 722, 726, 791, 816, 874, 887, 955, 1005, 1028, 1084, 1090, 1100, 1186, 1212, 1220, 1226, 1264, 1312, 1368, 1410, 1418, 1443, 1455, 1470, 1484, 1493, 1511, 1736, 1790, 2942, 3002, 3049, 3055, 3056, 3105, 3133, 3172, 3738, 3860
Zero-point energy: 4.486 eV
Entropy at 298.15 K (vibrations below 60 cm^-1 counted as 60): 464.8 J/(mol K)
Rotational constants (GHz): 1.435, 0.675, 0.507

Cl[C@H]1CCC[C@H]1Br, C5H8BrCl:

15
Cl[C@H]1CCC[C@H]1Br
C 0.01 -0.32 1.29
H -2.08 -0.42 0.67
Cl 1.65 1.68 0.47
Br 1.66 0.08 -2.52
C -0.79 0.27 -0.97
C 1.19 -0.05 0.37
C -1.22 0.22 0.52
H -0.70 1.30 -1.31
H 2.09 -0.62 0.59
H -1.48 -0.24 -1.63
C 0.58 -0.38 -0.99
H -1.48 1.21 0.87
H -0.07 -1.40 1.42
H 0.50 -1.47 -1.04
H 0.14 0.13 2.26

Frequencies (harmonic, cm-1): 99, 121, 157, 254, 296, 362, 543, 639, 731, 760, 813, 898, 904, 955, 976, 1023, 1052, 1135, 1153, 1208, 1238, 1243, 1283, 1299, 1306, 1333, 1349, 1357, 1488, 1495, 1517, 3051, 3078, 3086, 3088, 3118, 3132, 3138, 3142
Zero-point energy: 3.336 eV
Entropy at 298.15 K (vibrations below 60 cm^-1 counted as 60): 364.8 J/(mol K)
Rotational constants (GHz): 2.321, 1.000, 0.800